Reaction enthalpies from bond strengths, computed (isolated molecules, 298.15 K, bond dissociation enthalpies in kcal/mol, ±0.6 kcal/mol)

COc1ccc(CC(O)C#N)cc1 + chlorine (ClCl) -> COc1ccc(CC(O)C#N)cc1Cl + hydrogen chloride (Cl)
Broken: C-H in COc1ccc(CC(O)C#N)cc1 112.8, Cl-Cl in chlorine (ClCl) 57.8
Formed: C-Cl in COc1ccc(CC(O)C#N)cc1Cl 95.0, H-Cl in hydrogen chloride (Cl) 103.0
ΔH = 170.6 - 198.0 = -27.4 kcal/mol

COc1ccc(CC(O)O)cc1 + chlorine (ClCl) -> hydrogen chloride (Cl) + COc1ccc(CC(O)O)c(Cl)c1
Broken: H-C in COc1ccc(CC(O)O)cc1 112.4, Cl-Cl in chlorine (ClCl) 57.8
Formed: H-Cl in hydrogen chloride (Cl) 103.0, C-Cl in COc1ccc(CC(O)O)c(Cl)c1 96.0
ΔH = 170.2 - 199.0 = -28.8 kcal/mol